Distorted molecules: computed positions (Å) and forces (meV/Å, ±9); atoms in the order of the SMILES, hydrogens last

## O=[N+]([O-])[C@H]1N[C@@H]1c1cccs1

Energy above the relaxed shape: 6209 meV

atom x y z Fx Fy Fz
O1 0.473 3.061 2.087 -1417 -4692 -718
N2 0.192 1.763 2.349 546 4019 3372
O3 0.498 1.343 3.464 -110 -538 -1349
C4 -0.733 0.870 1.488 7269 -3821 6067
N5 -1.272 1.501 0.565 -3245 478 -7082
C6 0.116 0.862 0.135 -3658 -66 299
C7 -0.132 -0.411 -0.635 3626 3720 -667
C8 1.092 -0.894 -1.337 -693 4250 5404
C9 0.591 -2.022 -1.765 10624 -5608 -7331
C10 -0.600 -2.280 -1.908 -11414 -3683 -1768
S11 -1.697 -1.127 -1.078 3563 59 218
H12 -0.918 -0.174 2.104 -47 3043 -1645
H13 -1.219 2.465 0.504 -72 2250 428
H14 0.871 1.682 -0.150 -1098 -1752 982
H15 2.231 -0.654 -1.148 -2882 -157 -332
H16 1.400 -2.660 -2.665 -2355 1282 2927
H17 -1.160 -3.066 -2.530 1362 1214 1191

## O=C(CF)/N=C\c1ccc(C(F)(F)F)cc1

Energy above the relaxed shape: 4299 meV

atom x y z Fx Fy Fz
O1 0.825 -2.349 2.832 4700 2951 -3300
C2 1.674 -1.857 1.932 -8100 -5775 491
C3 2.656 -0.859 2.074 3392 2719 -229
F4 3.004 -0.273 0.767 -402 -1259 2210
N5 1.535 -2.484 0.633 5152 -1413 8222
C6 0.937 -2.151 -0.316 -4266 2904 -8939
C7 0.101 -0.945 -0.590 -2297 -9 9407
C8 -0.064 -0.383 -1.705 440 1706 -7019
C9 -0.834 0.713 -2.070 -3255 1769 5933
C10 -1.594 1.314 -0.955 4240 -1720 -1183
C11 -2.283 2.601 -1.137 2620 -239 900
F12 -1.664 3.723 -0.612 -108 -1117 -587
F13 -2.473 2.781 -2.390 -468 1351 -2777
F14 -3.394 2.502 -0.547 -3953 464 1909
C15 -1.398 0.786 0.389 -2822 5028 -5607
C16 -0.708 -0.227 0.566 6708 -10546 1350
H17 3.565 -1.370 2.542 -857 1061 -781
H18 2.325 0.012 2.678 173 -861 -213
H19 0.998 -2.674 -1.338 251 -171 1596
H20 0.500 -0.743 -2.518 739 -830 -1131
H21 -1.017 1.144 -2.991 330 285 -1886
H22 -1.750 1.315 1.145 -2039 2072 3293
H23 -0.622 -0.823 1.566 -176 1632 -1659

## C#C[C@](N)(O)Cc1ccco1

Energy above the relaxed shape: 315 meV

atom x y z Fx Fy Fz
C1 -1.441 -0.352 -2.371 4 -71 -145
C2 -1.459 0.106 -1.257 217 779 553
C3 -1.389 0.771 0.105 -2320 -5524 -95
N4 -2.774 0.708 0.623 893 486 -259
O5 -0.902 1.987 0.083 1330 3078 -7
C6 -0.591 -0.230 1.036 206 851 -213
C7 0.800 -0.451 0.573 -39 -124 123
C8 1.490 -1.558 0.205 1 8 -11
C9 2.803 -1.119 -0.165 18 20 -3
C10 2.812 0.223 0.001 70 -57 -37
O11 1.600 0.654 0.454 -62 89 6
H12 -1.432 -0.753 -3.354 -20 -36 29
H13 -2.762 1.213 1.500 -188 77 117
H14 -3.360 1.229 -0.016 -121 70 37
H15 0.044 1.933 -0.092 111 197 15
H16 -0.597 0.244 2.020 67 -64 97
H17 -1.086 -1.195 1.115 -168 182 -202
H18 1.106 -2.562 0.193 -2 5 -2
H19 3.626 -1.723 -0.506 -15 17 6
H20 3.556 0.983 -0.143 17 17 -9

## O=C(OCCCO)OC[C@H]1CO1

Energy above the relaxed shape: 10156 meV

atom x y z Fx Fy Fz
O1 -0.639 -1.090 1.066 883 2418 -4827
C2 0.174 -0.432 0.217 -7556 -1593 5955
O3 -0.124 0.625 -0.578 1283 -2008 351
C4 -1.444 0.617 -1.134 720 6388 6472
C5 -1.402 1.410 -2.317 -5540 8012 5195
C6 -0.848 0.887 -3.378 11780 3681 -8301
O7 -1.366 -0.109 -4.020 -6856 -635 4457
O8 1.345 -0.561 0.520 8057 -1054 83
C9 1.922 -1.592 1.620 -2159 13799 1877
C10 1.760 -0.602 3.031 2324 -1601 -4772
C11 0.683 -1.014 3.822 -11155 7623 163
O12 1.801 -1.367 4.187 8343 -5257 3054
H13 -2.133 0.902 -0.230 912 -31 -2132
H14 -1.670 -0.236 -1.388 -2287 -9131 -2043
H15 -0.891 2.458 -1.975 -1369 -2283 -1343
H16 -2.482 1.574 -2.656 807 417 1023
H17 -0.549 1.904 -4.364 -1413 -1929 2411
H18 0.380 0.921 -3.188 -2574 -1440 -234
H19 -0.822 -0.414 -4.601 4962 -2915 -5438
H20 1.295 -2.209 1.794 -7331 -8484 1300
H21 2.828 -1.649 1.406 7525 -1213 -2352
H22 2.331 0.297 3.077 -74 570 -163
H23 -0.156 -1.502 3.273 785 -611 1041
H24 0.323 -0.017 4.525 -69 -2724 -1778

## O=C(O)COCOCOC(F)(F)F

Energy above the relaxed shape: 3480 meV

atom x y z Fx Fy Fz
O1 3.443 -0.313 -0.536 4316 -11134 -9491
C2 3.200 0.506 0.125 -8793 7945 9741
O3 3.844 1.570 0.407 5261 1471 -2501
C4 1.856 0.602 0.918 2256 -4709 2937
O5 1.082 -0.693 0.808 1604 4055 -741
C6 0.371 -0.602 -0.445 -288 1947 3587
O7 -0.752 0.326 -0.310 4385 1457 -3974
C8 -1.737 0.119 0.508 904 -4359 3614
O9 -2.508 -1.013 0.116 -136 -1935 -963
C10 -3.517 -0.835 -0.810 5284 -1138 -1194
F11 -3.027 -0.367 -2.030 -647 -2 1451
F12 -4.260 -0.013 -0.269 -4449 3603 608
F13 -4.105 -1.948 -1.108 -469 -929 337
H14 4.614 1.327 -0.282 -1180 1872 2179
H15 1.323 1.408 0.647 -2109 2628 -1129
H16 2.155 0.733 2.011 -572 -297 -1350
H17 1.054 -0.464 -1.266 -497 794 -407
H18 0.024 -1.516 -0.307 -2211 -4349 -1313
H19 -2.312 0.948 0.580 -1789 2628 97
H20 -1.339 -0.189 1.557 -872 450 -1489

## CC(=O)C[C@H]1CC[C@@H](S)C1=O

Energy above the relaxed shape: 1981 meV

atom x y z Fx Fy Fz
C1 1.115 -3.152 1.369 1373 -4619 -575
C2 0.570 -1.888 1.385 -3841 7023 3007
O3 0.389 -1.229 2.466 781 -1952 -2826
C4 0.021 -1.208 0.071 -995 -5531 1660
C5 -0.575 0.071 0.232 3014 4749 -1154
C6 0.527 1.278 0.431 315 -516 -1521
C7 -0.232 2.580 -0.056 2031 -2519 -2002
C8 -1.019 1.962 -1.361 4707 2249 2651
S9 0.170 2.049 -2.734 -558 -375 -321
C10 -1.238 0.589 -1.010 -3738 -3160 -1216
O11 -2.014 -0.096 -1.705 1388 644 1075
H12 1.959 -3.135 0.668 38 -375 182
H13 0.381 -3.888 0.951 544 606 113
H14 1.406 -3.550 2.354 33 536 -436
H15 0.816 -1.339 -0.579 1572 599 -1819
H16 -0.743 -1.971 -0.343 847 1038 598
H17 -1.130 0.207 1.109 -1386 -265 1041
H18 0.828 1.291 1.447 104 231 1034
H19 1.511 1.095 -0.151 -1794 185 510
H20 0.462 3.404 -0.304 -406 -457 -48
H21 -0.856 2.896 0.721 -1425 479 866
H22 -1.767 2.624 -1.504 -3026 1200 -992
H23 -0.650 1.355 -3.568 424 233 173

## C=CCCBOC

Energy above the relaxed shape: 8758 meV

atom x y z Fx Fy Fz
C1 0.190 -1.783 2.834 -1110 556 1335
C2 0.967 -1.244 1.945 -3100 2836 -2724
C3 0.379 -0.173 0.926 10849 -2979 -2571
C4 0.501 -0.830 -0.712 -18079 3663 3662
B5 0.267 0.141 -1.709 -3690 7727 9534
O6 -0.468 1.469 -1.172 670 -2998 -3304
C7 -1.175 2.259 -2.233 13962 -5447 -4731
H8 0.542 -2.420 3.576 780 -1277 1004
H9 -0.743 -1.340 3.096 -992 -99 -482
H10 1.951 -1.468 1.951 3094 -810 -576
H11 -0.479 0.058 1.152 -8926 2232 2197
H12 1.055 0.752 1.025 -1019 -1265 -589
H13 -0.179 -1.693 -0.661 405 264 -508
H14 1.280 -1.016 -0.550 20198 -6078 2994
H15 0.137 -0.016 -2.627 -844 -1395 -11561
H16 -0.544 3.042 -2.370 1045 3130 297
H17 -1.012 1.911 -3.457 -803 -265 3349
H18 -2.028 2.423 -2.087 -12442 2204 2672

## COC(=O)CC(=O)/C=C/[N+](=O)[O-]

Energy above the relaxed shape: 7182 meV

atom x y z Fx Fy Fz
C1 1.516 -0.008 3.477 -14194 8696 5665
O2 0.849 1.013 2.425 2892 -207 2715
C3 0.283 0.434 1.389 1705 -7963 7329
O4 0.028 -0.777 1.450 3 1461 -1318
C5 0.047 1.290 0.431 -1384 8987 -7687
C6 -0.847 0.899 -0.662 1034 -5345 -2948
O7 -1.887 1.319 -0.992 -2991 2793 349
C8 -0.375 -0.314 -1.559 -11051 1918 -4018
C9 -1.093 -0.848 -2.686 4196 3645 7077
N10 -0.577 -1.829 -3.514 -15589 7942 -2203
O11 -1.398 -2.050 -4.379 -1350 -1322 -2966
O12 0.348 -2.297 -3.323 17850 -9155 3003
H13 1.865 0.500 4.311 1248 1398 593
H14 0.343 -0.441 3.987 3879 560 -1598
H15 1.956 -0.622 3.032 6838 -9294 -6616
H16 0.944 1.778 -0.153 -980 -1309 1450
H17 -0.457 2.242 0.750 553 -766 556
H18 0.497 -0.471 -1.414 10855 -3110 1562
H19 -1.991 -0.478 -2.896 -3513 1072 -944